Geometry and vibrations (calculated, isolated molecules, Å, at the energy minimum):

**FC(F)(F)O[C@]1(Cl)CCCO[C@H]1Oc1ncncn1, C9H9ClF3N3O3**

28
C9H9ClF3N3O3
C 0.0166 -0.2752 -0.0007
C 1.1683 -0.8768 2.5210
C -1.0435 -0.8442 -4.3932
Cl -1.9417 -0.9253 1.7649
H 0.5417 -1.6718 2.9229
H 0.7179 0.5019 -0.3229
H 2.2232 -2.2749 1.2401
O 0.6753 -1.4728 0.2362
H -1.7770 -1.0841 -5.1511
N -1.4699 -0.8298 -3.1380
C -0.6912 0.2375 1.2599
C 1.0403 -0.2967 -3.8288
N 0.1994 -0.5911 -4.8126
H 1.9824 -0.7002 3.2241
C 0.3535 0.4023 2.3587
F -2.3148 1.8868 2.7840
H 2.0639 -0.0760 -4.1010
F -2.4729 3.2292 1.1079
N 0.7478 -0.2481 -2.5304
O -0.9452 -0.5057 -0.9887
C -1.6745 2.3864 1.7332
H 1.0101 1.2215 2.0586
C -0.5207 -0.5282 -2.2568
O -1.2967 1.4495 0.8377
H 2.4446 -0.5712 0.8002
F -0.6339 3.0835 2.2036
H -0.1319 0.6829 3.2904
C 1.7290 -1.3097 1.1808

Harmonic vibrations (cm^-1): 30, 44, 50, 78, 96, 121, 139, 174, 187, 207, 224, 261, 312, 327, 356, 370, 398, 439, 468, 495, 521, 551, 564, 600, 630, 650, 677, 691, 708, 738, 837, 858, 888, 897, 918, 961, 989, 1005, 1009, 1013, 1046, 1088, 1116, 1144, 1150, 1167, 1174, 1188, 1200, 1208, 1239, 1263, 1292, 1309, 1312, 1328, 1361, 1381, 1389, 1395, 1402, 1419, 1426, 1479, 1486, 1492, 1513, 1602, 1620, 3002, 3032, 3056, 3064, 3116, 3130, 3134, 3194, 3198
Zero-point energy: 518 kJ/mol
Entropy at 298.15 K (vibrations below 60 cm^-1 counted as 60): 536.3 J/(mol K)
Rotational constants (GHz): 0.547, 0.228, 0.196

**FC(F)(F)O[C@]1(Cl)CCCO[C@@H]1Oc1ncncn1, C9H9ClF3N3O3**

28
C9H9ClF3N3O3
O -1.1972 -1.7746 -0.9756
N 3.7710 2.0356 -1.4185
H 0.9726 -0.9986 0.7374
C -1.1739 1.2164 1.8252
N 2.4755 0.5555 -0.0922
H -2.4108 0.2719 -0.4554
F 0.9249 -2.5028 -0.9524
H -1.1015 1.7223 2.7833
C -0.3143 -2.7055 -1.4017
C -2.4299 -0.3879 0.4136
O 0.2128 0.4670 -0.5154
H 2.6872 3.1059 -2.8117
C 3.6209 1.1239 -0.4642
F -0.6676 -3.9362 -1.0523
N 1.4246 1.8782 -1.7568
F -0.2933 -2.6466 -2.7217
H 4.5098 0.8091 0.0659
H -1.0919 1.9584 1.0274
H -3.3087 1.1110 1.6804
C -2.4595 0.4282 1.6973
H -2.5728 -0.2283 2.5597
C 0.0882 -0.3869 0.6209
H -3.2909 -1.0471 0.3235
C 2.6287 2.3662 -2.0247
C 1.4214 0.9752 -0.7791
Cl -1.2143 -2.5214 1.5704
O -0.0386 0.3449 1.7845
C -1.1724 -1.2338 0.3322

Harmonic vibrations (cm^-1): 22, 30, 43, 70, 82, 142, 148, 165, 180, 206, 244, 272, 294, 331, 340, 369, 392, 426, 475, 504, 516, 542, 564, 616, 630, 658, 688, 706, 714, 739, 837, 847, 877, 897, 928, 942, 959, 990, 1008, 1022, 1034, 1047, 1072, 1134, 1148, 1175, 1177, 1192, 1215, 1226, 1236, 1253, 1284, 1300, 1308, 1320, 1357, 1377, 1388, 1395, 1415, 1425, 1436, 1473, 1485, 1492, 1517, 1604, 1616, 3043, 3061, 3062, 3112, 3125, 3136, 3194, 3196, 3198
Zero-point energy: 518 kJ/mol
Entropy at 298.15 K (vibrations below 60 cm^-1 counted as 60): 536.3 J/(mol K)
Rotational constants (GHz): 0.502, 0.283, 0.217